Computed enthalpies of isomers (isolated molecules, 298.15 K):

C6H12O2 (±0.18 kcal/mol):

| isomer | relative enthalpy (kcal/mol) |
| --- | --- |
| CC[C@H]1CO[C@H](O)C1 | 0.0 |
| CC[C@H]1CO[C@@H](O)C1 | 0.4 |

C14H21N2OPS (±0.3 kcal/mol):

| isomer | relative enthalpy (kcal/mol) |
| --- | --- |
| COC[P@](C)n1cnc2c([C@@H](C)CSC)cccc21 | 0.0 |
| COC[P@](C)n1cnc2c([C@H](C)CSC)cccc21 | 0.6 |

C9H13ClS (±0.5 kcal/mol):

| isomer | relative enthalpy (kcal/mol) |
| --- | --- |
| C=C[C@H](S/C=C\CCl)C(=C)C | 0.0 |
| C=CC[C@H](C=C)S/C=C\CCl | 2.0 |
| C=C[C@H](S/C=C\Cl)C1CCC1 | 5.6 |
| C=C[C@H](S/C=C\CCl)C1CC1 | 8.0 |

C14H23NO2S (±0.3 kcal/mol):

| isomer | relative enthalpy (kcal/mol) |
| --- | --- |
| C1C[C@H]2C[C@H](N[C@H]3CC[C@@H]4OCC[C@H]34)SC[C@@H]2O1 | 0.0 |
| C1C[C@H]2C[C@@H](N[C@@H]3CC[C@H]4OCC[C@@H]34)SC[C@H]2O1 | 0.3 |
| C1C[C@H]2C[C@@H](N[C@@H]3CC[C@@H]4OCC[C@H]34)SC[C@@H]2O1 | 2.5 |
| C1C[C@H]2C[C@@H](N[C@@H]3CC[C@@H]4OCC[C@@H]34)SC[C@H]2O1 | 12.6 |

C8H9ClN2 (±0.5 kcal/mol):

| isomer | relative enthalpy (kcal/mol) |
| --- | --- |
| N=C(N)Cc1ccc(Cl)cc1 | 0.0 |
| N=C(CCl)c1ccc(N)cc1 | 5.5 |
| N/C=N/Cc1ccc(Cl)cc1 | 8.9 |
| NC/N=C\c1ccc(Cl)cc1 | 20.2 |
| ClCc1ccnc(C2CC2)n1 | 22.4 |
| ClC/C=N/Cc1ccncc1 | 23.0 |

C11H10O3 (±0.2 kcal/mol):

| isomer | relative enthalpy (kcal/mol) |
| --- | --- |
| O=C[C@H](/C=C\C(=O)O)c1ccccc1 | 0.0 |
| O=C[C@H](/C=C/C(=O)O)c1ccccc1 | 0.2 |